Bonds broken and formed (computed, gas phase, 298.15 K, bond dissociation enthalpies in kcal/mol, machine-learned potential, ±0.5 kcal/mol):

CCc1nnsn1 + hydrogen chloride (Cl) → chloroethane (CCCl) + c1nnsn1: ΔH 11.3 kcal/mol
  broken: C-C in CCc1nnsn1 109.8, Cl-H in hydrogen chloride (Cl) 103.0
  formed: C-Cl in chloroethane (CCCl) 84.7, C-H in c1nnsn1 116.8